Calculated reaction energies (isolated molecules, 298.15 K, ±3 kJ/mol):

reaction	type	heat of reaction (kJ/mol)	ΔG (kJ/mol)	log10 K
CC(=O)CC=NC(=O)Cc1ccncc1 + chlorine, ClCl = CC(=O)C(Cl)C=NC(=O)Cc1ccncc1 + hydrogen chloride, Cl	chlorination of a saturated carbon	-103	-100	17.5
CC(=O)CC=NC(=O)Cc1ccncc1 + chlorine, ClCl = CC(=O)CC=NC(=O)Cc1ccnc(Cl)c1 + hydrogen chloride, Cl	chlorination of the aromatic ring	-124	-123	21.6
CC(=O)CC=NC(=O)Cc1ccncc1 + hydrogen cyanide, C#N = CC(O)(C#N)CC=NC(=O)Cc1ccncc1	addition of hydrogen cyanide to the carbonyl group	-55	-4	0.7
CC(=O)CC=NC(=O)Cc1ccncc1 + methanol, CO = COC(C)(O)CC=NC(=O)Cc1ccncc1	addition of methanol to the carbonyl group	-38	18	-3.2
CC(=O)CC=NC(=O)Cc1ccncc1 + nitric acid, O[N+](=O)[O-] = CC(=O)CC=NC(=O)Cc1ccncc1[N+](=O)[O-] + water, O	nitration of the aromatic ring with nitric acid	-116	-107	18.7
CC(=O)CC=NC(=O)Cc1ccncc1 + nitric acid, O[N+](=O)[O-] = CC(=O)CC=NC(=O)Cc1ccnc([N+](=O)[O-])c1 + water, O	nitration of the aromatic ring with nitric acid	-117	-112	19.6
CC(=O)CC=NC(=O)Cc1ccncc1 + hydrogen, [H][H] = CC(=O)CCNC(=O)Cc1ccncc1	hydrogenation of the C=N bond	-150	-112	19.6
CC(=O)CC=NC(=O)Cc1ccncc1 + hydrogen, [H][H] = CC(O)CC=NC(=O)Cc1ccncc1	hydrogenation of the C=O bond	-65	-27	4.7
CC(C)CC(C(=O)NCBr)[N+](=O)[O-] + 3 hydrogen, [H][H] = CC(C)CC(N)C(=O)NCBr + 2 water, O	reduction of the nitro group with hydrogen	-451	-438	76.8
CC(C)CC(C(=O)NCBr)[N+](=O)[O-] + water, O = CC(C)CC(C(=O)O)[N+](=O)[O-] + NCBr	hydrolysis of the C(=O)-N bond	20	11	-1.9
CC(C)CC(C(=O)NCBr)[N+](=O)[O-] + methane, C = CC(C)CC(C)[N+](=O)[O-] + O=CNCBr	exchange of groups with methane	22	9	-1.6
CC(C)CC(C(=O)NCBr)[N+](=O)[O-] + methane, C = propane, CCC + CCC(C(=O)NCBr)[N+](=O)[O-]	exchange of groups with methane	17	8	-1.3
CC(C)CC(C(=O)NCBr)[N+](=O)[O-] + hydrogen chloride, Cl = CC(C)CC(C(=O)NCCl)[N+](=O)[O-] + hydrogen bromide, Br	exchange of bromine for chlorine	5	3	-0.6
CC(C)CC(C(=O)NCBr)[N+](=O)[O-] + ammonia, N = CC(C)CC(C(=O)NCN)[N+](=O)[O-] + hydrogen bromide, Br	exchange of bromine for amino	6	7	-1.3
CC(C)CC(C(=O)NCBr)[N+](=O)[O-] + chlorine, ClCl = CC(C)C(Cl)C(C(=O)NCBr)[N+](=O)[O-] + hydrogen chloride, Cl	chlorination of a saturated carbon	-112	-108	19.0
CC(C)CC(C(=O)NCBr)[N+](=O)[O-] + chlorine, ClCl = CC(C)(Cl)CC(C(=O)NCBr)[N+](=O)[O-] + hydrogen chloride, Cl	chlorination of a saturated carbon	-135	-130	22.7
CCC(C)(C)c1ccc(C#N)cc1 + methane, C = ethane, CC + CC(C)(C)c1ccc(C#N)cc1	exchange of groups with methane	10	6	-1.1
CCC(C)(C)c1ccc(C#N)cc1 + water, O = CCC(C)(C)c1ccc(C(N)=O)cc1	addition of water to the C≡N bond	-72	-23	4.1
CCC(C)(C)c1ccc(C#N)cc1 + methane, C = ethane, CC + CCC(C)c1ccc(C#N)cc1	exchange of groups with methane	13	6	-1.1
CCC(C)(C)c1ccc(C#N)cc1 + nitric acid, O[N+](=O)[O-] = CCC(C)(C)c1ccc(C#N)cc1[N+](=O)[O-] + water, O	nitration of the aromatic ring with nitric acid	-89	-82	14.3
CCC(C)(C)c1ccc(C#N)cc1 + chlorine, ClCl = CC(C)(CCCl)c1ccc(C#N)cc1 + hydrogen chloride, Cl	chlorination of a saturated carbon	-118	-115	20.2
CCC(C)(C)c1ccc(C#N)cc1 + chlorine, ClCl = CCC(C)(C)c1ccc(C#N)c(Cl)c1 + hydrogen chloride, Cl	chlorination of the aromatic ring	-116	-113	19.7
CCC(C)(C)c1ccc(C#N)cc1 + nitric acid, O[N+](=O)[O-] = CCC(C)(C)c1ccc(C#N)c([N+](=O)[O-])c1 + water, O	nitration of the aromatic ring with nitric acid	-102	-95	16.6
CCC(C)(C)c1ccc(C#N)cc1 + chlorine, ClCl = CCC(C)(C)c1ccc(C#N)cc1Cl + hydrogen chloride, Cl	chlorination of the aromatic ring	-103	-100	17.4
COC(CC1CCC1)=NC[N+](=O)[O-] + hydrogen, [H][H] = COC(CC1CCC1)NC[N+](=O)[O-]	hydrogenation of the C=N bond	-67	-30	5.3
COC(CC1CCC1)=NC[N+](=O)[O-] + methane, C = ethylcyclobutane, CCC1CCC1 + COC=NC[N+](=O)[O-]	exchange of groups with methane	34	22	-3.8
COC(CC1CCC1)=NC[N+](=O)[O-] + chlorine, ClCl = COC(CC1(Cl)CCC1)=NC[N+](=O)[O-] + hydrogen chloride, Cl	chlorination of a saturated carbon	-139	-133	23.3
COC(CC1CCC1)=NC[N+](=O)[O-] + hydrogen, [H][H] = CCCCCC(=NC[N+](=O)[O-])OC	opening of the four-membered ring with hydrogen	-143	-112	19.6
COC(CC1CCC1)=NC[N+](=O)[O-] + 3 hydrogen, [H][H] = COC(CC1CCC1)=NCN + 2 water, O	reduction of the nitro group with hydrogen	-440	-427	74.9
COC(CC1CCC1)=NC[N+](=O)[O-] + hydrogen, [H][H] = CCC(C)CC(=NC[N+](=O)[O-])OC	opening of the four-membered ring with hydrogen	-146	-114	20.0
COC(CC1CCC1)=NC[N+](=O)[O-] + methane, C = methylcyclobutane, CC1CCC1 + COC(C)=NC[N+](=O)[O-]	exchange of groups with methane	10	-1	0.2
COC(CC1CCC1)=NC[N+](=O)[O-] + chlorine, ClCl = COC(CC1CCC1)=NC(Cl)[N+](=O)[O-] + hydrogen chloride, Cl	chlorination of a saturated carbon	-108	-105	18.4
NCN1CCC(C(N)=O)CC1 + chlorine, ClCl = NCN1CCC(C(N)=O)C(Cl)C1 + hydrogen chloride, Cl	chlorination of a saturated carbon	-133	-128	22.5
NCN1CCC(C(N)=O)CC1 + water, O = ammonia, N + NCN1CCC(C(=O)O)CC1	hydrolysis of the C(=O)-N bond	2	5	-0.8
NCN1CCC(C(N)=O)CC1 + methane, C = CC1CCN(CN)CC1 + formamide, NC=O	exchange of groups with methane	31	24	-4.2
NCN1CCC(C(N)=O)CC1 + chlorine, ClCl = NC(=O)C1CCN(C(N)Cl)CC1 + hydrogen chloride, Cl	chlorination of a saturated carbon	-154	-150	26.3
CC(=O)NCOC(=O)CCl + chlorine, ClCl = CC(=O)NCOC(=O)C(Cl)Cl + hydrogen chloride, Cl	chlorination of a saturated carbon	-96	-92	16.2
CC(=O)NCOC(=O)CCl + water, O = CC(=O)NCOC(=O)CO + hydrogen chloride, Cl	exchange of chlorine for hydroxyl	5	7	-1.2
CC(=O)NCOC(=O)CCl + methane, C = ethane, CC + O=CNCOC(=O)CCl	exchange of groups with methane	39	38	-6.7
CC(=O)NCOC(=O)CCl + methane, C = CC(=O)NCOC(C)=O + chloromethane, CCl	exchange of groups with methane	-5	-13	2.3
CC(=O)NCOC(=O)CCl + chlorine, ClCl = CC(=O)NC(Cl)OC(=O)CCl + hydrogen chloride, Cl	chlorination of a saturated carbon	-108	-107	18.7
CC(=O)NCOC(=O)CCl + water, O = acetic acid, CC(=O)O + NCOC(=O)CCl	hydrolysis of the C(=O)-N bond	17	10	-1.7
CC(=O)NCOC(=O)CCl + water, O = CC(=O)NCO + O=C(O)CCl	hydrolysis of the C(=O)-O bond	12	6	-1.0
CCCNC(=O)CP(=O)(O)O + methane, C = CCCNC(C)=O + methylphosphonic acid, CP(=O)(O)O	exchange of groups with methane	21	0	0.1
CCCNC(=O)CP(=O)(O)O + chlorine, ClCl = CCCNC(=O)C(Cl)P(=O)(O)O + hydrogen chloride, Cl	chlorination of a saturated carbon	-105	-100	17.5
CCCNC(=O)CP(=O)(O)O + water, O = CCCN + O=C(O)CP(=O)(O)O	hydrolysis of the C(=O)-N bond	45	35	-6.2
CCCNC(=O)CP(=O)(O)O + chlorine, ClCl = CC(Cl)CNC(=O)CP(=O)(O)O + hydrogen chloride, Cl	chlorination of a saturated carbon	-135	-131	22.9
CCCNC(=O)CP(=O)(O)O + methane, C = ethane, CC + CCNC(=O)CP(=O)(O)O	exchange of groups with methane	13	8	-1.3
CN(C)c1ccc(-c2ccccc2)nn1 + nitric acid, O[N+](=O)[O-] = CN(C)c1cc([N+](=O)[O-])c(-c2ccccc2)nn1 + water, O	nitration of the aromatic ring with nitric acid	-98	-93	16.2
CN(C)c1ccc(-c2ccccc2)nn1 + nitric acid, O[N+](=O)[O-] = CN(C)c1ccc(-c2cccc([N+](=O)[O-])c2)nn1 + water, O	nitration of the aromatic ring with nitric acid	-131	-124	21.8
CN(C)c1ccc(-c2ccccc2)nn1 + chlorine, ClCl = CN(CCl)c1ccc(-c2ccccc2)nn1 + hydrogen chloride, Cl	chlorination of a saturated carbon	-136	-131	23.0
CN(C)c1ccc(-c2ccccc2)nn1 + chlorine, ClCl = CN(C)c1ccc(-c2ccccc2Cl)nn1 + hydrogen chloride, Cl	chlorination of the aromatic ring	-117	-113	19.8
CN(C)c1ccc(-c2ccccc2)nn1 + chlorine, ClCl = CN(C)c1ccc(-c2cccc(Cl)c2)nn1 + hydrogen chloride, Cl	chlorination of the aromatic ring	-124	-121	21.3
CC1CCCC(c2ccccc2)C1 + chlorine, ClCl = CC1CCCC(c2ccc(Cl)cc2)C1 + hydrogen chloride, Cl	chlorination of the aromatic ring	-124	-122	21.3
CC1CCCC(c2ccccc2)C1 + nitric acid, O[N+](=O)[O-] = CC1CCCC(c2ccccc2[N+](=O)[O-])C1 + water, O	nitration of the aromatic ring with nitric acid	-117	-110	19.3
CC1CCCC(c2ccccc2)C1 + chlorine, ClCl = CC1CCCC(Cl)(c2ccccc2)C1 + hydrogen chloride, Cl	chlorination of a saturated carbon	-129	-124	21.8
CC1CCCC(c2ccccc2)C1 + chlorine, ClCl = CC1CCC(Cl)C(c2ccccc2)C1 + hydrogen chloride, Cl	chlorination of a saturated carbon	-133	-131	22.9
CC1CCCC(c2ccccc2)C1 + chlorine, ClCl = CC1CCCC(c2ccccc2Cl)C1 + hydrogen chloride, Cl	chlorination of the aromatic ring	-122	-119	20.8
CC1CCCC(c2ccccc2)C1 + nitric acid, O[N+](=O)[O-] = CC1CCCC(c2ccc([N+](=O)[O-])cc2)C1 + water, O	nitration of the aromatic ring with nitric acid	-131	-125	21.9
C#Cc1cc(C(C)C)cc(N(C)C)c1 + nitric acid, O[N+](=O)[O-] = C#Cc1cc(N(C)C)cc(C(C)C)c1[N+](=O)[O-] + water, O	nitration of the aromatic ring with nitric acid	-109	-104	18.1
C#Cc1cc(C(C)C)cc(N(C)C)c1 + methane, C = C#Cc1cc(CC)cc(N(C)C)c1 + ethane, CC	exchange of groups with methane	16	11	-1.9
C#Cc1cc(C(C)C)cc(N(C)C)c1 + hydrogen, [H][H] = C=Cc1cc(C(C)C)cc(N(C)C)c1	hydrogenation of the C#C bond to C=C	-169	-133	23.3
C#Cc1cc(C(C)C)cc(N(C)C)c1 + chlorine, ClCl = C#Cc1cc(C(C)C)cc(N(C)C)c1Cl + hydrogen chloride, Cl	chlorination of the aromatic ring	-109	-105	18.3
C#Cc1cc(C(C)C)cc(N(C)C)c1 + chlorine, ClCl = C#Cc1cc(C(C)C)cc(N(C)CCl)c1 + hydrogen chloride, Cl	chlorination of a saturated carbon	-140	-136	23.9
C#Cc1cc(C(C)C)cc(N(C)C)c1 + chlorine, ClCl = C#Cc1cc(C(C)C)c(Cl)c(N(C)C)c1 + hydrogen chloride, Cl	chlorination of the aromatic ring	-112	-106	18.5
C#Cc1cc(C(C)C)cc(N(C)C)c1 + chlorine, ClCl = C#Cc1cc(C(C)CCl)cc(N(C)C)c1 + hydrogen chloride, Cl	chlorination of a saturated carbon	-121	-119	20.8
C#Cc1cc(C(C)C)cc(N(C)C)c1 + nitric acid, O[N+](=O)[O-] = C#Cc1cc(C(C)C)c([N+](=O)[O-])c(N(C)C)c1 + water, O	nitration of the aromatic ring with nitric acid	-103	-95	16.7
C#CC1CC(=O)N([N+](=O)[O-])C1 + chlorine, ClCl = C#CC1CC(=O)N([N+](=O)[O-])C1Cl + hydrogen chloride, Cl	chlorination of a saturated carbon	-119	-117	20.4
C#CC1CC(=O)N([N+](=O)[O-])C1 + chlorine, ClCl = C#CC1(Cl)CC(=O)N([N+](=O)[O-])C1 + hydrogen chloride, Cl	chlorination of a saturated carbon	-109	-106	18.6
C#CC1CC(=O)N([N+](=O)[O-])C1 + methane, C = acetylene, C#C + CC1CC(=O)N([N+](=O)[O-])C1	exchange of groups with methane	19	19	-3.4
C#CC1CC(=O)N([N+](=O)[O-])C1 + hydrogen, [H][H] = C=CC1CC(=O)N([N+](=O)[O-])C1	hydrogenation of the C#C bond to C=C	-175	-139	24.3
C=CCOCC=CC + methane, C = propene, C=CC + C=CCOCC	exchange of groups with methane	15	7	-1.2
C=CCOCC=CC + hydrogen bromide, Br = CC=CCOCC(C)Br	addition of hydrogen bromide to the C=C bond	-86	-41	7.1
C=CCOCC=CC + water, O = C=CCOCCC(C)O	addition of water to the C=C bond	-54	-4	0.7
C=CCOCC=CC + bromine, BrBr = C=CCOCC(Br)C(C)Br	addition of bromine to the C=C bond	-124	-72	12.6
C=CCOCC=CC + hydrogen chloride, Cl = CC=CCOCC(C)Cl	addition of hydrogen chloride to the C=C bond	-78	-33	5.8
C=CCOCC=CC + hydrogen, [H][H] = CC=CCOCCC	hydrogenation of the C=C bond	-131	-95	16.7
C=CCOCC=CC + chlorine, ClCl = C=CCOCC=CCCl + hydrogen chloride, Cl	chlorination of a saturated carbon	-115	-113	19.7
C=CCOCC=CC + hydrogen, [H][H] = C=CCOCCCC	hydrogenation of the C=C bond	-121	-85	14.9